# Reaction enthalpies from bond strengths, computed (gas phase, 298.15 K, bond dissociation enthalpies in kJ/mol, ±1.9 kJ/mol)

N#CC1CC(=O)N1 + Br -> O=C1CC(Br)N1 + C#N; broken C-C in N#CC1CC(=O)N1 480.7, Br-H in Br 364.7; formed C-Br in O=C1CC(Br)N1 291.1, C-H in C#N 528.3; ΔH 845.4 - 819.4 = 26.0 kJ/mol